**Conformers of CC(=O)N[C@H]1C[C@@H](CO)C(=O)O1 (computed, isolated molecules, atoms numbered as in the SMILES, hydrogens last, machine-learned potential, ±0.4 kJ/mol)**

conformer: shape | energy above the lowest (kJ/mol)
- 1: C1-C2-N4-C5 172°; C2-N4-C5-C6 149°; C6-C7-C8-O9 52°; C7-C8-O9-H23 166°; hydrogen bond N4-H···O9 2.10 Å | 0.00
- 2: C1-C2-N4-C5 173°; C2-N4-C5-C6 151°; C6-C7-C8-O9 61°; C7-C8-O9-H23 75° | 0.90
- 3: C1-C2-N4-C5 -168°; C2-N4-C5-C6 -60°; C6-C7-C8-O9 -177°; C7-C8-O9-H23 -54°; hydrogen bond O9-H···O11 2.11 Å | 3.59
- 4: C1-C2-N4-C5 -169°; C2-N4-C5-C6 -64°; C6-C7-C8-O9 37°; C7-C8-O9-H23 47°; hydrogen bond O9-H···O3 1.93 Å | 5.00
- 5: C1-C2-N4-C5 -14°; C2-N4-C5-C6 168°; C6-C7-C8-O9 61°; C7-C8-O9-H23 77° | 6.27